Bond dissociation enthalpies of C=COCC=CC(F)(F)F, computed (isolated molecules, 298.15 K, from a machine-learned potential, ±0.5 kcal/mol):

bond,radicals formed,bond dissociation enthalpy (kcal/mol)
C-O,C=C[O] + [CH2]C=CC(F)(F)F,51.2
C-H,C=CO[CH]C=CC(F)(F)F + [H],82.5
C-O,[CH]=C + [O]CC=CC(F)(F)F,101.3
C-C,[CH2]OC=C + [CH]=CC(F)(F)F,101.5
C-H,C=[C]OCC=CC(F)(F)F + [H],110.3
C-C,[CH]=CCOC=C + F[C](F)F,110.5
C-H,C=COC[C]=CC(F)(F)F + [H],111.7
C-H,[CH]=COCC=CC(F)(F)F + [H],112.9
C-H,C=COCC=[C]C(F)(F)F + [H],115.1
C-F,C=COCC=C[C](F)F + [F],116.6